**Reaction enthalpies from bond strengths (calculated, isolated molecules, 298.15 K, bond dissociation enthalpies in kJ/mol, ±2 kJ/mol)**

Nc1cc(C=O)no1 + OO → Nc1cc(C(=O)O)no1 + O
Broken: C-H in Nc1cc(C=O)no1 388.6, O-O in OO 209.5
Formed: C-O in Nc1cc(C(=O)O)no1 460.5, H-O in O 496.4
ΔH = 598.1 - 956.9 = -358.8 kJ/mol

Nc1cc(CO)no1 + S → Nc1cc(S)no1 + CO
Broken: C-C in Nc1cc(CO)no1 435.3, S-H in S 380.5
Formed: C-S in Nc1cc(S)no1 382.5, C-H in CO 401.6
ΔH = 815.8 - 784.1 = 31.7 kJ/mol

Nc1cc(Cl)on1 + Cl → NCl + Clc1ccno1
Broken: N-C in Nc1cc(Cl)on1 461.5, Cl-H in Cl 431.1
Formed: N-Cl in NCl 256.4, C-H in Clc1ccno1 488.4
ΔH = 892.6 - 744.8 = 147.8 kJ/mol

Nc1cc(F)no1 + C → CF + Nc1ccno1
Broken: F-C in Nc1cc(F)no1 533.1, C-H in C 438.0
Formed: F-C in CF 461.5, C-H in Nc1ccno1 485.1
ΔH = 971.1 - 946.6 = 24.5 kJ/mol

Nc1cc(S)no1 + CCl → CSc1cc(N)on1 + Cl
Broken: S-H in Nc1cc(S)no1 352.2, C-Cl in CCl 349.7
Formed: S-C in CSc1cc(N)on1 301.7, H-Cl in Cl 431.1
ΔH = 701.9 - 732.8 = -30.9 kJ/mol